## Bond dissociation enthalpy by substituent, computed (isolated molecules, 298.15 K, machine-learned potential, ±0.6 kcal/mol)

substituent	molecule	product	bond dissociation enthalpy (kcal/mol)
aminomethyl	C#CC(CN)NC(=O)c1ccccc1	C#CC(CN)NC(=O)c1c[c]ccc1 + [H]	112.7
cyclopropyl	C#CC(NC(=O)c1ccccc1)C1CC1	C#CC(NC(=O)c1c[c]ccc1)C1CC1 + [H]	112.8
isopropyl	C#CC(NC(=O)c1ccccc1)C(C)C	C#CC(NC(=O)c1c[c]ccc1)C(C)C + [H]	112.8
tert-butyl	C#CC(NC(=O)c1ccccc1)C(C)(C)C	C#CC(NC(=O)c1c[c]ccc1)C(C)(C)C + [H]	112.8
ethyl	C#CC(CC)NC(=O)c1ccccc1	C#CC(CC)NC(=O)c1c[c]ccc1 + [H]	112.8
phenyl	C#CC(NC(=O)c1ccccc1)c1ccccc1	C#CC(NC(=O)c1c[c]ccc1)c1ccccc1 + [H]	112.8
acetyl	C#CC(NC(=O)c1ccccc1)C(C)=O	C#CC(NC(=O)c1c[c]ccc1)C(C)=O + [H]	112.8
methyl	C#CC(C)NC(=O)c1ccccc1	C#CC(C)NC(=O)c1c[c]ccc1 + [H]	112.8
H	C#CCNC(=O)c1ccccc1	C#CCNC(=O)c1c[c]ccc1 + [H]	112.8
acetamido	C#CC(NC(C)=O)NC(=O)c1ccccc1	C#CC(NC(C)=O)NC(=O)c1c[c]ccc1 + [H]	112.9
formyl	C#CC(C=O)NC(=O)c1ccccc1	C#CC(C=O)NC(=O)c1c[c]ccc1 + [H]	112.9
dimethylamino	C#CC(NC(=O)c1ccccc1)N(C)C	C#CC(NC(=O)c1c[c]ccc1)N(C)C + [H]	112.9
acetoxy	C#CC(NC(=O)c1ccccc1)OC(C)=O	C#CC(NC(=O)c1c[c]ccc1)OC(C)=O + [H]	112.9
vinyl	C#CC(C=C)NC(=O)c1ccccc1	C#CC(C=C)NC(=O)c1c[c]ccc1 + [H]	112.9
methylthio	C#CC(NC(=O)c1ccccc1)SC	C#CC(NC(=O)c1c[c]ccc1)SC + [H]	112.9
ethynyl	C#CC(C#C)NC(=O)c1ccccc1	C#CC(C#C)NC(=O)c1c[c]ccc1 + [H]	112.9
methoxycarbonyl	C#CC(NC(=O)c1ccccc1)C(=O)OC	C#CC(NC(=O)c1c[c]ccc1)C(=O)OC + [H]	112.9
amino	C#CC(N)NC(=O)c1ccccc1	C#CC(N)NC(=O)c1c[c]ccc1 + [H]	112.9
mercapto	C#CC(S)NC(=O)c1ccccc1	C#CC(S)NC(=O)c1c[c]ccc1 + [H]	112.9
methoxy	C#CC(NC(=O)c1ccccc1)OC	C#CC(NC(=O)c1c[c]ccc1)OC + [H]	112.9
hydroxy	C#CC(O)NC(=O)c1ccccc1	C#CC(O)NC(=O)c1c[c]ccc1 + [H]	113.0
carboxy	C#CC(NC(=O)c1ccccc1)C(=O)O	C#CC(NC(=O)c1c[c]ccc1)C(=O)O + [H]	113.0
chloro	C#CC(Cl)NC(=O)c1ccccc1	C#CC(Cl)NC(=O)c1c[c]ccc1 + [H]	113.0
trifluoromethyl	C#CC(NC(=O)c1ccccc1)C(F)(F)F	C#CC(NC(=O)c1c[c]ccc1)C(F)(F)F + [H]	113.0
fluoro	C#CC(F)NC(=O)c1ccccc1	C#CC(F)NC(=O)c1c[c]ccc1 + [H]	113.0
hydroxymethyl	C#CC(CO)NC(=O)c1ccccc1	C#CC(CO)NC(=O)c1c[c]ccc1 + [H]	113.1
cyano	C#CC(C#N)NC(=O)c1ccccc1	C#CC(C#N)NC(=O)c1c[c]ccc1 + [H]	113.1
bromo	C#CC(Br)NC(=O)c1ccccc1	C#CC(Br)NC(=O)c1c[c]ccc1 + [H]	113.1
methylsulfonyl	C#CC(NC(=O)c1ccccc1)S(C)(=O)=O	C#CC(NC(=O)c1c[c]ccc1)S(C)(=O)=O + [H]	113.1
nitro	C#CC(NC(=O)c1ccccc1)[N+](=O)[O-]	C#CC(NC(=O)c1c[c]ccc1)[N+](=O)[O-] + [H]	113.2
carbamoyl	C#CC(NC(=O)c1ccccc1)C(N)=O	C#CC(NC(=O)c1c[c]ccc1)C(N)=O + [H]	113.4

substituent	molecule	product	bond dissociation enthalpy (kcal/mol)
dimethylamino	CN(C)c1ccc2ccc(C(F)(F)F)cc2n1	CN(C)c1ccc2ccc(C(F)(F)F)[c]c2n1 + [H]	116.1
amino	Nc1ccc2ccc(C(F)(F)F)cc2n1	Nc1ccc2ccc(C(F)(F)F)[c]c2n1 + [H]	116.3
methoxy	COc1ccc2ccc(C(F)(F)F)cc2n1	COc1ccc2ccc(C(F)(F)F)[c]c2n1 + [H]	116.3
methylthio	CSc1ccc2ccc(C(F)(F)F)cc2n1	CSc1ccc2ccc(C(F)(F)F)[c]c2n1 + [H]	116.3
cyclopropyl	FC(F)(F)c1ccc2ccc(C3CC3)nc2c1	FC(F)(F)c1[c]c2nc(C3CC3)ccc2cc1 + [H]	116.3
tert-butyl	CC(C)(C)c1ccc2ccc(C(F)(F)F)cc2n1	CC(C)(C)c1ccc2ccc(C(F)(F)F)[c]c2n1 + [H]	116.4
acetamido	CC(=O)Nc1ccc2ccc(C(F)(F)F)cc2n1	CC(=O)Nc1ccc2ccc(C(F)(F)F)[c]c2n1 + [H]	116.4
aminomethyl	NCc1ccc2ccc(C(F)(F)F)cc2n1	NCc1ccc2ccc(C(F)(F)F)[c]c2n1 + [H]	116.4
isopropyl	CC(C)c1ccc2ccc(C(F)(F)F)cc2n1	CC(C)c1ccc2ccc(C(F)(F)F)[c]c2n1 + [H]	116.4
carbamoyl	NC(=O)c1ccc2ccc(C(F)(F)F)cc2n1	NC(=O)c1ccc2ccc(C(F)(F)F)[c]c2n1 + [H]	116.4
hydroxy	Oc1ccc2ccc(C(F)(F)F)cc2n1	Oc1ccc2ccc(C(F)(F)F)[c]c2n1 + [H]	116.4
methyl	Cc1ccc2ccc(C(F)(F)F)cc2n1	Cc1ccc2ccc(C(F)(F)F)[c]c2n1 + [H]	116.4
ethyl	CCc1ccc2ccc(C(F)(F)F)cc2n1	CCc1ccc2ccc(C(F)(F)F)[c]c2n1 + [H]	116.4
vinyl	C=Cc1ccc2ccc(C(F)(F)F)cc2n1	C=Cc1ccc2ccc(C(F)(F)F)[c]c2n1 + [H]	116.5
hydroxymethyl	OCc1ccc2ccc(C(F)(F)F)cc2n1	OCc1ccc2ccc(C(F)(F)F)[c]c2n1 + [H]	116.5
acetyl	CC(=O)c1ccc2ccc(C(F)(F)F)cc2n1	CC(=O)c1ccc2ccc(C(F)(F)F)[c]c2n1 + [H]	116.5
mercapto	FC(F)(F)c1ccc2ccc(S)nc2c1	FC(F)(F)c1[c]c2nc(S)ccc2cc1 + [H]	116.6
H	FC(F)(F)c1ccc2cccnc2c1	FC(F)(F)c1[c]c2ncccc2cc1 + [H]	116.6
carboxy	O=C(O)c1ccc2ccc(C(F)(F)F)cc2n1	O=C(O)c1ccc2ccc(C(F)(F)F)[c]c2n1 + [H]	116.6
acetoxy	CC(=O)Oc1ccc2ccc(C(F)(F)F)cc2n1	CC(=O)Oc1ccc2ccc(C(F)(F)F)[c]c2n1 + [H]	116.7
methylsulfonyl	CS(=O)(=O)c1ccc2ccc(C(F)(F)F)cc2n1	CS(=O)(=O)c1ccc2ccc(C(F)(F)F)[c]c2n1 + [H]	116.7
formyl	O=Cc1ccc2ccc(C(F)(F)F)cc2n1	O=Cc1ccc2ccc(C(F)(F)F)[c]c2n1 + [H]	116.7
ethynyl	C#Cc1ccc2ccc(C(F)(F)F)cc2n1	C#Cc1ccc2ccc(C(F)(F)F)[c]c2n1 + [H]	116.7
methoxycarbonyl	COC(=O)c1ccc2ccc(C(F)(F)F)cc2n1	COC(=O)c1ccc2ccc(C(F)(F)F)[c]c2n1 + [H]	116.8
fluoro	Fc1ccc2ccc(C(F)(F)F)cc2n1	Fc1ccc2ccc(C(F)(F)F)[c]c2n1 + [H]	116.8
chloro	FC(F)(F)c1ccc2ccc(Cl)nc2c1	FC(F)(F)c1[c]c2nc(Cl)ccc2cc1 + [H]	116.9
bromo	FC(F)(F)c1ccc2ccc(Br)nc2c1	FC(F)(F)c1[c]c2nc(Br)ccc2cc1 + [H]	116.9
trifluoromethyl	FC(F)(F)c1ccc2ccc(C(F)(F)F)nc2c1	FC(F)(F)c1[c]c2nc(C(F)(F)F)ccc2cc1 + [H]	117.0
cyano	N#Cc1ccc2ccc(C(F)(F)F)cc2n1	N#Cc1ccc2ccc(C(F)(F)F)[c]c2n1 + [H]	117.1
nitro	O=[N+]([O-])c1ccc2ccc(C(F)(F)F)cc2n1	O=[N+]([O-])c1ccc2ccc(C(F)(F)F)[c]c2n1 + [H]	117.2

substituent	molecule	product	bond dissociation enthalpy (kcal/mol)
2-thienyl	CS(=O)(=O)CC(N=O)c1cccs1	CS(=O)(=O)C[CH]c1cccs1 + [N]=O	22.1
dimethylamino	CN(C)C(CS(C)(=O)=O)N=O	CN(C)[CH]CS(C)(=O)=O + [N]=O	29.1
methylsulfonyl	CS(=O)(=O)CC(N=O)S(C)(=O)=O	CS(=O)(=O)[CH]CS(C)(=O)=O + [N]=O	33.4
trifluoromethyl	CS(=O)(=O)CC(N=O)C(F)(F)F	CS(=O)(=O)C[CH]C(F)(F)F + [N]=O	33.7
hydroxy	CS(=O)(=O)CC(O)N=O	CS(=O)(=O)C[CH]O + [N]=O	35.7
H	CS(=O)(=O)CCN=O	[CH2]CS(C)(=O)=O + [N]=O	38.3